Proton affinities, computed (gas phase, 298.15 K, from a machine-learned potential, ±0.6 kcal/mol)

C#Cc1cccc(CCOC)c1:

| ion formed | atom | proton affinity (kcal/mol) |
| --- | --- | --- |
| C#Cc1cccc(CC[OH+]C)c1 | O | 200.9 |

C=C(C)Cc1cccc(-c2ccc(OC)cc2)c1:

| ion formed | atom | proton affinity (kcal/mol) |
| --- | --- | --- |
| C=C(C)Cc1cccc(-c2ccc([OH+]C)cc2)c1 | O | 190.1 |

C=CCCc1cccc(C=O)c1:

| ion formed | atom | proton affinity (kcal/mol) |
| --- | --- | --- |
| C=CCCc1cccc(C=[OH+])c1 | O | 203.6 |

C=CCCc1cccc(N(C)C)c1:

| ion formed | atom | proton affinity (kcal/mol) |
| --- | --- | --- |
| C=CCCc1cccc([NH+](C)C)c1 | N | 228.5 |

C=CCCc1cccc(NC(C)=O)c1:

| ion formed | atom | proton affinity (kcal/mol) |
| --- | --- | --- |
| C=CCCc1cccc(NC(C)=[OH+])c1 | O | 217.6 |

C=CCCc1cccc(OC)c1:

| ion formed | atom | proton affinity (kcal/mol) |
| --- | --- | --- |
| C=CCCc1cccc([OH+]C)c1 | O | 191.2 |

C=CCCc1cccc(S(C)(=O)=O)c1:

| ion formed | atom | proton affinity (kcal/mol) |
| --- | --- | --- |
| C=CCCc1cccc(S(C)(=O)=[OH+])c1 | O | 201.0 |

C=CCCc1cccc(SC)c1:

| ion formed | atom | proton affinity (kcal/mol) |
| --- | --- | --- |
| C=CCCc1cccc([SH+]C)c1 | S | 204.9 |